# Computed effects of one substituent (gas phase, 298.15 K, ±2 kJ/mol)

## Bond dissociation enthalpy

{"substituent": "trimethylsilyl", "molecule": "COC(=O)CCC(=O)[Si](C)(C)C", "product": "[CH2]CC(=O)OC + C[Si](C)(C)[C]=O", "bond_dissociation_enthalpy_kj_per_mol": 318.5}
{"substituent": "H", "molecule": "COC(=O)CCC=O", "product": "[CH2]CC(=O)OC + [CH]=O", "bond_dissociation_enthalpy_kj_per_mol": 354.6}
{"substituent": "isopropenyl", "molecule": "C=C(C)C(=O)CCC(=O)OC", "product": "C=C(C)[C]=O + [CH2]CC(=O)OC", "bond_dissociation_enthalpy_kj_per_mol": 355.8}
{"substituent": "methyl", "molecule": "COC(=O)CCC(C)=O", "product": "[CH2]CC(=O)OC + C[C]=O", "bond_dissociation_enthalpy_kj_per_mol": 356.8}
{"substituent": "4-nitrophenyl", "molecule": "COC(=O)CCC(=O)c1ccc([N+](=O)[O-])cc1", "product": "[CH2]CC(=O)OC + O=[C]c1ccc([N+](=O)[O-])cc1", "bond_dissociation_enthalpy_kj_per_mol": 362.6}
{"substituent": "oxiranyl", "molecule": "COC(=O)CCC(=O)C1CO1", "product": "[CH2]CC(=O)OC + O=[C]C1CO1", "bond_dissociation_enthalpy_kj_per_mol": 370.6}
{"substituent": "hydroxy", "molecule": "COC(=O)CCC(=O)O", "product": "[CH2]CC(=O)OC + O=[C]O", "bond_dissociation_enthalpy_kj_per_mol": 393.2}

{"substituent": "hydroxymethyl", "molecule": "OCc1cccc(-c2ccccc2)c1", "product": "OCc1[c]ccc(-c2ccccc2)c1 + [H]", "bond_dissociation_enthalpy_kj_per_mol": 469.5}
{"substituent": "isopropyl", "molecule": "CC(C)c1cccc(-c2ccccc2)c1", "product": "CC(C)c1[c]ccc(-c2ccccc2)c1 + [H]", "bond_dissociation_enthalpy_kj_per_mol": 469.9}
{"substituent": "cyclopropyl", "molecule": "c1ccc(-c2cccc(C3CC3)c2)cc1", "product": "[c]1ccc(-c2ccccc2)cc1C1CC1 + [H]", "bond_dissociation_enthalpy_kj_per_mol": 470.3}
{"substituent": "vinyl", "molecule": "C=Cc1cccc(-c2ccccc2)c1", "product": "C=Cc1[c]ccc(-c2ccccc2)c1 + [H]", "bond_dissociation_enthalpy_kj_per_mol": 470.5}
{"substituent": "aminomethyl", "molecule": "NCc1cccc(-c2ccccc2)c1", "product": "NCc1[c]ccc(-c2ccccc2)c1 + [H]", "bond_dissociation_enthalpy_kj_per_mol": 471.9}
{"substituent": "phenyl", "molecule": "c1ccc(-c2cccc(-c3ccccc3)c2)cc1", "product": "[c]1ccc(-c2ccccc2)cc1-c1ccccc1 + [H]", "bond_dissociation_enthalpy_kj_per_mol": 472.2}
{"substituent": "H", "molecule": "c1ccc(-c2ccccc2)cc1 (biphenyl)", "product": "[c]1ccc(-c2ccccc2)cc1 + [H]", "bond_dissociation_enthalpy_kj_per_mol": 472.7}
{"substituent": "acetamido", "molecule": "CC(=O)Nc1cccc(-c2ccccc2)c1", "product": "CC(=O)Nc1[c]ccc(-c2ccccc2)c1 + [H]", "bond_dissociation_enthalpy_kj_per_mol": 473.8}
{"substituent": "methoxycarbonyl", "molecule": "COC(=O)c1cccc(-c2ccccc2)c1", "product": "COC(=O)c1[c]ccc(-c2ccccc2)c1 + [H]", "bond_dissociation_enthalpy_kj_per_mol": 477.1}
{"substituent": "carboxy", "molecule": "O=C(O)c1cccc(-c2ccccc2)c1", "product": "O=C(O)c1[c]ccc(-c2ccccc2)c1 + [H]", "bond_dissociation_enthalpy_kj_per_mol": 477.7}
{"substituent": "ethynyl", "molecule": "C#Cc1cccc(-c2ccccc2)c1", "product": "C#Cc1[c]ccc(-c2ccccc2)c1 + [H]", "bond_dissociation_enthalpy_kj_per_mol": 478.2}
{"substituent": "trifluoromethyl", "molecule": "FC(F)(F)c1cccc(-c2ccccc2)c1", "product": "FC(F)(F)c1[c]ccc(-c2ccccc2)c1 + [H]", "bond_dissociation_enthalpy_kj_per_mol": 479.0}
{"substituent": "trifluoromethoxy", "molecule": "FC(F)(F)Oc1cccc(-c2ccccc2)c1", "product": "FC(F)(F)Oc1[c]ccc(-c2ccccc2)c1 + [H]", "bond_dissociation_enthalpy_kj_per_mol": 480.4}

## Deprotonation enthalpy

{"substituent": "nitro", "molecule": "O=[N+]([O-])C1CN1", "product": "O=[N+]([O-])C1C[N-]1", "deprotonation_enthalpy_kj_per_mol": 1514.4}
{"substituent": "4-cyanophenyl", "molecule": "N#Cc1ccc(C2CN2)cc1", "product": "N#Cc1ccc(C2C[N-]2)cc1", "deprotonation_enthalpy_kj_per_mol": 1542.0}
{"substituent": "formyl", "molecule": "O=CC1CN1", "product": "O=CC1C[N-]1", "deprotonation_enthalpy_kj_per_mol": 1553.6}
{"substituent": "4-pyridyl", "molecule": "c1cc(C2CN2)ccn1", "product": "c1cc(C2C[N-]2)ccn1", "deprotonation_enthalpy_kj_per_mol": 1561.0}
{"substituent": "methylthio", "molecule": "CSC1CN1", "product": "CSC1C[N-]1", "deprotonation_enthalpy_kj_per_mol": 1565.1}
{"substituent": "acetyl", "molecule": "CC(=O)C1CN1", "product": "CC(=O)C1C[N-]1", "deprotonation_enthalpy_kj_per_mol": 1566.7}
{"substituent": "hydroxymethyl", "molecule": "OCC1CN1", "product": "OCC1C[N-]1", "deprotonation_enthalpy_kj_per_mol": 1575.5}
{"substituent": "chloromethyl", "molecule": "ClCC1CN1", "product": "ClCC1C[N-]1", "deprotonation_enthalpy_kj_per_mol": 1578.6}
{"substituent": "2-thienyl", "molecule": "c1csc(C2CN2)c1", "product": "c1csc(C2C[N-]2)c1", "deprotonation_enthalpy_kj_per_mol": 1579.7}
{"substituent": "hydroxy", "molecule": "OC1CN1", "product": "OC1C[N-]1", "deprotonation_enthalpy_kj_per_mol": 1584.2}
{"substituent": "2-furyl", "molecule": "c1coc(C2CN2)c1", "product": "c1coc(C2C[N-]2)c1", "deprotonation_enthalpy_kj_per_mol": 1590.4}
{"substituent": "fluoromethyl", "molecule": "FCC1CN1", "product": "FCC1C[N-]1", "deprotonation_enthalpy_kj_per_mol": 1594.5}
{"substituent": "vinyl", "molecule": "C=CC1CN1", "product": "C=CC1C[N-]1", "deprotonation_enthalpy_kj_per_mol": 1601.0}
{"substituent": "propargyl", "molecule": "C#CCC1CN1", "product": "C#CCC1C[N-]1", "deprotonation_enthalpy_kj_per_mol": 1603.6}
{"substituent": "propynyl", "molecule": "CC#CC1CN1", "product": "CC#CC1C[N-]1", "deprotonation_enthalpy_kj_per_mol": 1606.1}
{"substituent": "isopropenyl", "molecule": "C=C(C)C1CN1", "product": "C=C(C)C1C[N-]1", "deprotonation_enthalpy_kj_per_mol": 1607.0}
{"substituent": "aminomethyl", "molecule": "NCC1CN1", "product": "NCC1C[N-]1", "deprotonation_enthalpy_kj_per_mol": 1609.0}
{"substituent": "cyclobutyl", "molecule": "C1CC(C2CN2)C1", "product": "C1CC(C2C[N-]2)C1", "deprotonation_enthalpy_kj_per_mol": 1613.3}
{"substituent": "isopropyl", "molecule": "CC(C)C1CN1", "product": "CC(C)C1C[N-]1", "deprotonation_enthalpy_kj_per_mol": 1622.3}
{"substituent": "ethyl", "molecule": "CCC1CN1", "product": "CCC1C[N-]1", "deprotonation_enthalpy_kj_per_mol": 1625.2}